## Calculated heats of reaction (isolated molecules, 298.15 K, ±3 kJ/mol)

reaction: type | ΔH (kJ/mol) | ΔG (kJ/mol)
C=CCC(C)(C)NC(C)=O + O -> C=CCC(C)(C)N + CC(=O)O: hydrolysis of the C(=O)-N bond | 19 | 13
C=CCC(C)(C)NC(C)=O + C=CC=C -> CC(=O)NC(C)(C)CC1CC=CCC1: Diels-Alder reaction with 1,3-butadiene | -156 | -93
C=CCC(C)(C)OC + Br -> COC(C)(C)CC(C)Br: addition of hydrogen bromide to the C=C bond | -76 | -28
C=CCC(C)(C)OC + Cl -> COC(C)(C)CCCCl: addition of hydrogen chloride to the C=C bond | -62 | -17
C=CCC(C)(C)OC(C)=O + O -> C=CCC(C)(C)O + CC(=O)O: hydrolysis of the C(=O)-O bond | 5 | -2
C=CCC(C)(C)OC(C)=O + Cl -> CC(=O)OC(C)(C)CCCCl: addition of hydrogen chloride to the C=C bond | -59 | -16